Heats of reaction (computed, isolated molecules, 298.15 K, ±0.04 eV)

reaction,ΔH (eV)
NC(=O)CCc1cccc(C(N)=O)c1 + nitric acid (O[N+](=O)[O-]) ⇌ NC(=O)CCc1cc(C(N)=O)ccc1[N+](=O)[O-] + water (O),-1.253
NC(=O)CCc1cccc(C(N)=O)c1 + water (O) ⇌ ammonia (N) + NC(=O)c1cccc(CCC(=O)O)c1,0.062